**Conformers, computed (gas phase, atoms numbered as in the SMILES, hydrogens last, ±0.1 kcal/mol)**

**N=CCC(F)F**

conformer	shape	energy above the lowest (kcal/mol)
1	N1-C2-C3-C4 -110°; C2-C3-C4-F5 -60°	0.00
2	N1-C2-C3-C4 -120°; C2-C3-C4-F5 -62°	1.50

**CSCCC1CC1**

conformer	shape	energy above the lowest (kcal/mol)
1	C1-S2-C3-C4 70°; S2-C3-C4-C5 179°; C3-C4-C5-C6 83°	0.00
2	C1-S2-C3-C4 -70°; S2-C3-C4-C5 -178°; C3-C4-C5-C6 83°	0.04
3	C1-S2-C3-C4 68°; S2-C3-C4-C5 64°; C3-C4-C5-C6 83°	0.04
4	C1-S2-C3-C4 -180°; S2-C3-C4-C5 180°; C3-C4-C5-C6 153°	0.18

**O=C(C[C@]1([N+](=O)[O-])CC[C@H]1CO)c1cncnn1**

conformer	shape	energy above the lowest (kcal/mol)
1	O1-C2-C3-C4 0°; C2-C3-C4-N5 61°; C3-C4-N5-O6 -147°; C9-C10-C11-O12 175°; C10-C11-O12-H28 -78°; hydrogen bond O12-H···O7 2.20 Å	0.00
2	O1-C2-C3-C4 6°; C2-C3-C4-N5 61°; C3-C4-N5-O6 -163°; C9-C10-C11-O12 172°; C10-C11-O12-H28 -98°	1.27
3	O1-C2-C3-C4 14°; C2-C3-C4-N5 62°; C3-C4-N5-O6 14°; C9-C10-C11-O12 176°; C10-C11-O12-H28 -166°	1.30
4	O1-C2-C3-C4 0°; C2-C3-C4-N5 61°; C3-C4-N5-O6 -140°; C9-C10-C11-O12 43°; C10-C11-O12-H28 91°	2.17
5	O1-C2-C3-C4 107°; C2-C3-C4-N5 -45°; C3-C4-N5-O6 -101°; C9-C10-C11-O12 50°; C10-C11-O12-H28 166°	2.32

**COC(=O)[C@H]1C[C@H](C(C)C)OC1=O**

conformer	shape	energy above the lowest (kcal/mol)
1	C1-O2-C3-O4 -3°; O2-C3-C5-C6 159°; C6-C7-C8-C9 61°	0.00
2	C1-O2-C3-O4 -3°; O2-C3-C5-C6 158°; C6-C7-C8-C9 172°	0.92
3	C1-O2-C3-O4 -4°; O2-C3-C5-C6 151°; C6-C7-C8-C9 70°	1.00
4	C1-O2-C3-O4 2°; O2-C3-C5-C6 -63°; C6-C7-C8-C9 -176°	1.07

**COC(=O)[C@H]1C[C@@H](C(C)C)OC1=O**

conformer	shape	energy above the lowest (kcal/mol)
1	C1-O2-C3-O4 -4°; O2-C3-C5-C6 151°; C6-C7-C8-C9 -61°	0.00
2	C1-O2-C3-O4 -4°; O2-C3-C5-C6 152°; C6-C7-C8-C9 -65°	0.65
3	C1-O2-C3-O4 -4°; O2-C3-C5-C6 150°; C6-C7-C8-C9 -174°	0.79
4	C1-O2-C3-O4 3°; O2-C3-C5-C6 -55°; C6-C7-C8-C9 -61°	0.91

**NCc1cnc(N[C@H](N)CC(=O)Nc2nnn(C(N)=O)c2F)nn1**

conformer	shape	energy above the lowest (kcal/mol)
1	H25-N1-C2-C3 172°; N1-C2-C3-C4 -52°; N5-C6-N7-C8 -169°; C6-N7-C8-N9 51°; N7-C8-N9-H32 60°	0.00
2	H25-N1-C2-C3 -172°; N1-C2-C3-C4 49°; N5-C6-N7-C8 167°; C6-N7-C8-N9 -68°; N7-C8-N9-H32 -51°; hydrogen bond N7-H···O12 2.21 Å	1.25
3	H25-N1-C2-C3 56°; N1-C2-C3-C4 121°; N5-C6-N7-C8 9°; C6-N7-C8-N9 -176°; N7-C8-N9-H32 87°	1.36
4	H25-N1-C2-C3 174°; N1-C2-C3-C4 -54°; N5-C6-N7-C8 -17°; C6-N7-C8-N9 -72°; N7-C8-N9-H32 -52°; hydrogen bond N7-H···O12 2.22 Å	2.07
5	H25-N1-C2-C3 -69°; N1-C2-C3-C4 -52°; N5-C6-N7-C8 -16°; C6-N7-C8-N9 -70°; N7-C8-N9-H32 68°; hydrogen bond N7-H···O12 2.20 Å	5.75